Computed bond lengths and angles (gas phase, atoms numbered as in the SMILES, hydrogens last):

**NC(=O)BC[N+](=O)[O-]**

| bond | length (Å) |
| --- | --- |
| N1-C2 | 1.358 |
| C2=O3 | 1.226 |
| C2-B4 | 1.594 |
| B4-C5 | 1.557 |
| C5-N6 | 1.481 |
| N6=O7 | 1.221 |
| N6-O8 | 1.221 |

| angle | value (degrees) |
| --- | --- |
| N1-C2-O3 | 122.2 |
| N1-C2-B4 | 116.8 |
| O3-C2-B4 | 121.0 |
| C2-B4-C5 | 115.4 |
| B4-C5-N6 | 112.2 |
| C5-N6-O7 | 117.3 |
| C5-N6-O8 | 117.3 |
| O7-N6-O8 | 125.4 |

**NC(=O)BC[SiH3]**

| bond | length (Å) |
| --- | --- |
| N1-C2 | 1.349 |
| C2=O3 | 1.232 |
| C2-B4 | 1.568 |
| B4-C5 | 1.542 |
| C5-Si6 | 1.882 |

| angle | value (degrees) |
| --- | --- |
| N1-C2-O3 | 122.9 |
| N1-C2-B4 | 128.1 |
| O3-C2-B4 | 108.9 |
| C2-B4-C5 | 120.7 |
| B4-C5-Si6 | 107.1 |

**NC(=O)BCc1ccccc1**

| bond | length (Å) |
| --- | --- |
| N1-C2 | 1.362 |
| C2=O3 | 1.227 |
| C2-B4 | 1.605 |
| B4-C5 | 1.544 |
| C5-C6 | 1.523 |
| C6:C7 | 1.399 |
| C7:C8 | 1.390 |
| C8:C9 | 1.390 |
| C9:C10 | 1.392 |
| C10:C11 | 1.388 |
| C11:C6 | 1.400 |

| angle | value (degrees) |
| --- | --- |
| N1-C2-O3 | 121.2 |
| N1-C2-B4 | 115.9 |
| O3-C2-B4 | 122.8 |
| C2-B4-C5 | 118.6 |
| B4-C5-C6 | 91.3 |
| C5-C6-C7 | 120.7 |
| C5-C6-C11 | 120.4 |
| C7-C6-C11 | 118.8 |
| C6-C7-C8 | 120.4 |
| C7-C8-C9 | 120.3 |
| C8-C9-C10 | 119.8 |
| C9-C10-C11 | 120.0 |
| C10-C11-C6 | 120.7 |